Calculated enthalpies of homolysis (isolated molecules, 298.15 K, some bonds left out, from a machine-learned potential, ±2 kJ/mol):

CC(=O)Oc1ccccc1S:

| bond | radicals formed | enthalpy of homolysis (kJ/mol) |
| --- | --- | --- |
| C-O | C[C]=O + [O]c1ccccc1S | 292.9 |
| S-H | CC(=O)Oc1ccccc1[S] + [H] | 337.6 |
| C-S | CC(=O)Oc1[c]cccc1 + [SH] | 373.8 |
| C-C | [CH3] + O=[C]Oc1ccccc1S | 392.4 |
| C-H | [CH2]C(=O)Oc1ccccc1S + [H] | 413.1 |
| C-O | CC([O])=O + Sc1[c]cccc1 | 420.5 |
| C-H | CC(=O)Oc1c[c]ccc1S + [H] | 473.9 |
| C-H | CC(=O)Oc1ccc[c]c1S + [H] | 474.1 |
| C-H | CC(=O)Oc1cc[c]cc1S + [H] | 474.3 |
| C-H | CC(=O)Oc1[c]cccc1S + [H] | 479.0 |

CC(=O)Oc1ccccc1S(C)(=O)=O:

| bond | radicals formed | enthalpy of homolysis (kJ/mol) |
| --- | --- | --- |
| C-S | CC(=O)Oc1ccccc1[S](=O)=O + [CH3] | 306.5 |
| C-O | C[C]=O + CS(=O)(=O)c1ccccc1[O] | 328.6 |
| C-S | CC(=O)Oc1[c]cccc1 + C[S](=O)=O | 351.8 |
| C-C | [CH3] + CS(=O)(=O)c1ccccc1O[C]=O | 403.0 |
| C-H | [CH2]C(=O)Oc1ccccc1S(C)(=O)=O + [H] | 416.2 |
| C-O | CC([O])=O + CS(=O)(=O)c1[c]cccc1 | 424.8 |
| C-H | [CH2]S(=O)(=O)c1ccccc1OC(C)=O + [H] | 435.8 |
| C-H | CC(=O)Oc1c[c]ccc1S(C)(=O)=O + [H] | 473.8 |
| C-H | CC(=O)Oc1cc[c]cc1S(C)(=O)=O + [H] | 476.5 |
| C-H | CC(=O)Oc1ccc[c]c1S(C)(=O)=O + [H] | 477.3 |
| C-H | CC(=O)Oc1[c]cccc1S(C)(=O)=O + [H] | 481.0 |

CC(=O)Oc1ccccc1[N+](=O)[O-]:

| bond | radicals formed | enthalpy of homolysis (kJ/mol) |
| --- | --- | --- |
| C-N | CC(=O)Oc1[c]cccc1 + O=[N+][O-] | 296.0 |
| C-O | C[C]=O + [O]c1ccccc1[N+](=O)[O-] | 333.5 |
| C-C | [CH3] + O=[C]Oc1ccccc1[N+](=O)[O-] | 404.3 |
| C-O | CC([O])=O + O=[N+]([O-])c1[c]cccc1 | 412.9 |
| C-H | [CH2]C(=O)Oc1ccccc1[N+](=O)[O-] + [H] | 414.9 |
| C-H | CC(=O)Oc1c[c]ccc1[N+](=O)[O-] + [H] | 474.0 |
| C-H | CC(=O)Oc1cc[c]cc1[N+](=O)[O-] + [H] | 476.8 |
| C-H | CC(=O)Oc1ccc[c]c1[N+](=O)[O-] + [H] | 481.6 |
| C-H | CC(=O)Oc1[c]cccc1[N+](=O)[O-] + [H] | 482.5 |

CC(=O)c1ccccc1C:

| bond | radicals formed | enthalpy of homolysis (kJ/mol) |
| --- | --- | --- |
| C-C | [CH3] + Cc1ccccc1[C]=O | 346.1 |
| C-H | [CH2]c1ccccc1C(C)=O + [H] | 376.3 |
| C-C | C[C]=O + Cc1[c]cccc1 | 399.9 |
| C-H | [CH2]C(=O)c1ccccc1C + [H] | 402.1 |
| C-C | CC(=O)c1[c]cccc1 + [CH3] | 419.7 |
| C-H | CC(=O)c1[c]cccc1C + [H] | 464.0 |
| C-H | CC(=O)c1ccc[c]c1C + [H] | 470.8 |
| C-H | CC(=O)c1cc[c]cc1C + [H] | 471.2 |
| C-H | CC(=O)c1c[c]ccc1C + [H] | 473.4 |

CC(=O)c1ccccc1C(C)(C)C:

| bond | radicals formed | enthalpy of homolysis (kJ/mol) |
| --- | --- | --- |
| C-C | C[C](C)c1ccccc1C(C)=O + [CH3] | 310.3 |
| C-C | [CH3] + CC(C)(C)c1ccccc1[C]=O | 334.0 |
| C-C | C[C]=O + CC(C)(C)c1[c]cccc1 | 373.3 |
| C-C | CC(=O)c1[c]cccc1 + C[C](C)C | 377.1 |
| C-H | [CH2]C(=O)c1ccccc1C(C)(C)C + [H] | 400.9 |
| C-H | [CH2]C(C)(C)c1ccccc1C(C)=O + [H] | 427.2 |
| C-H | CC(=O)c1ccc[c]c1C(C)(C)C + [H] | 460.7 |
| C-H | CC(=O)c1[c]cccc1C(C)(C)C + [H] | 466.7 |
| C-H | CC(=O)c1cc[c]cc1C(C)(C)C + [H] | 470.8 |
| C-H | CC(=O)c1c[c]ccc1C(C)(C)C + [H] | 473.2 |

CC(=O)c1ccccc1C(C)C:

| bond | radicals formed | enthalpy of homolysis (kJ/mol) |
| --- | --- | --- |
| C-C | C[CH]c1ccccc1C(C)=O + [CH3] | 317.6 |
| C-C | [CH3] + CC(C)c1ccccc1[C]=O | 342.6 |
| C-H | C[C](C)c1ccccc1C(C)=O + [H] | 372.2 |
| C-C | C[C]=O + CC(C)c1[c]cccc1 | 392.0 |
| C-H | [CH2]C(=O)c1ccccc1C(C)C + [H] | 399.8 |
| C-C | CC(=O)c1[c]cccc1 + C[CH]C | 403.4 |
| C-H | [CH2]C(C)c1ccccc1C(C)=O + [H] | 426.6 |
| C-H | CC(=O)c1[c]cccc1C(C)C + [H] | 463.9 |
| C-H | CC(=O)c1ccc[c]c1C(C)C + [H] | 465.6 |
| C-H | CC(=O)c1cc[c]cc1C(C)C + [H] | 470.6 |
| C-H | CC(=O)c1c[c]ccc1C(C)C + [H] | 473.3 |

CC(=O)c1ccccc1C(F)(F)F:

| bond | radicals formed | enthalpy of homolysis (kJ/mol) |
| --- | --- | --- |
| C-C | [CH3] + O=[C]c1ccccc1C(F)(F)F | 345.9 |
| C-C | C[C]=O + FC(F)(F)c1[c]cccc1 | 388.5 |
| C-H | [CH2]C(=O)c1ccccc1C(F)(F)F + [H] | 398.4 |
| C-C | CC(=O)c1[c]cccc1 + F[C](F)F | 432.4 |
| C-H | CC(=O)c1[c]cccc1C(F)(F)F + [H] | 471.2 |
| C-H | CC(=O)c1c[c]ccc1C(F)(F)F + [H] | 473.5 |
| C-H | CC(=O)c1cc[c]cc1C(F)(F)F + [H] | 475.1 |
| C-H | CC(=O)c1ccc[c]c1C(F)(F)F + [H] | 476.2 |
| C-F | CC(=O)c1ccccc1[C](F)F + [F] | 496.7 |

CC(=O)c1ccccc1C(N)=O:

| bond | radicals formed | enthalpy of homolysis (kJ/mol) |
| --- | --- | --- |
| C-C | [CH3] + NC(=O)c1ccccc1[C]=O | 348.3 |
| C-C | C[C]=O + NC(=O)c1[c]cccc1 | 383.3 |
| C-H | [CH2]C(=O)c1ccccc1C(N)=O + [H] | 398.0 |
| C-C | CC(=O)c1[c]cccc1 + N[C]=O | 398.8 |
| C-H | CC(=O)c1[c]cccc1C(N)=O + [H] | 465.3 |
| C-H | CC(=O)c1ccc[c]c1C(N)=O + [H] | 466.3 |
| N-H | CC(=O)c1ccccc1C([NH])=O + [H] | 467.1 |
| C-H | CC(=O)c1c[c]ccc1C(N)=O + [H] | 472.5 |
| C-H | CC(=O)c1cc[c]cc1C(N)=O + [H] | 472.9 |